**Conformers (calculated, gas phase, atoms numbered as in the SMILES, hydrogens last, from a machine-learned potential, ±0.4 kJ/mol)**

O=C(/C=C\[C@@H](O)[C@@H]1CO1)C1CCC1

| conformer | shape | relative energy (kJ/mol) |
| --- | --- | --- |
| 1 | O1-C2-C3-C4 18°; C3-C4-C5-O6 156°; C4-C5-O6-H17 162°; C4-C5-C7-C8 -84°; O1-C2-C10-C11 108°; hydrogen bond O6-H···O9 2.16 Å | 0.00 |
| 2 | O1-C2-C3-C4 11°; C3-C4-C5-O6 159°; C4-C5-O6-H17 162°; C4-C5-C7-C8 -84°; O1-C2-C10-C11 -2°; hydrogen bond O6-H···O9 2.16 Å | 0.18 |
| 3 | O1-C2-C3-C4 17°; C3-C4-C5-O6 157°; C4-C5-O6-H17 163°; C4-C5-C7-C8 -85°; O1-C2-C10-C11 100°; hydrogen bond O6-H···O9 2.17 Å | 1.03 |
| 4 | O1-C2-C3-C4 -16°; C3-C4-C5-O6 65°; C4-C5-O6-H17 -69°; C4-C5-C7-C8 138°; O1-C2-C10-C11 -3°; hydrogen bond O6-H···O1 1.89 Å | 4.40 |
| 5 | O1-C2-C3-C4 -19°; C3-C4-C5-O6 68°; C4-C5-O6-H17 -69°; C4-C5-C7-C8 135°; O1-C2-C10-C11 4°; hydrogen bond O6-H···O1 1.91 Å | 4.55 |

O=C(/C=C\[C@@H](O)[C@H]1CO1)C1CCC1

| conformer | shape | relative energy (kJ/mol) |
| --- | --- | --- |
| 1 | O1-C2-C3-C4 11°; C3-C4-C5-O6 157°; C4-C5-O6-H17 83°; C4-C5-C7-C8 -155°; O1-C2-C10-C11 104°; hydrogen bond O6-H···O9 2.14 Å | 0.00 |
| 2 | O1-C2-C3-C4 18°; C3-C4-C5-O6 153°; C4-C5-O6-H17 84°; C4-C5-C7-C8 -155°; O1-C2-C10-C11 107°; hydrogen bond O6-H···O9 2.14 Å | 0.02 |
| 3 | O1-C2-C3-C4 14°; C3-C4-C5-O6 151°; C4-C5-O6-H17 173°; C4-C5-C7-C8 112°; O1-C2-C10-C11 2° | 2.62 |
| 4 | O1-C2-C3-C4 18°; C3-C4-C5-O6 149°; C4-C5-O6-H17 172°; C4-C5-C7-C8 113°; O1-C2-C10-C11 4° | 2.67 |
| 5 | O1-C2-C3-C4 9°; C3-C4-C5-O6 154°; C4-C5-O6-H17 173°; C4-C5-C7-C8 114°; O1-C2-C10-C11 1° | 4.15 |